# Conformers, calculated (gas phase, atoms numbered as in the SMILES, hydrogens last, from a machine-learned potential, ±0.4 kJ/mol)

## C#CC/C=C/C(=O)CCl

conformer: shape, relative energy (kJ/mol)
1: C2-C3-C4-C5 2°; C4-C5-C6-O7 3°; C5-C6-C8-Cl9 54°, 0.00
2: C2-C3-C4-C5 -1°; C4-C5-C6-O7 -178°; C5-C6-C8-Cl9 70°, 2.62
3: C2-C3-C4-C5 124°; C4-C5-C6-O7 -2°; C5-C6-C8-Cl9 51°, 4.57
4: C2-C3-C4-C5 124°; C4-C5-C6-O7 -177°; C5-C6-C8-Cl9 70°, 6.24
5: C2-C3-C4-C5 0°; C4-C5-C6-O7 180°; C5-C6-C8-Cl9 -180°, 7.07

## C#CC/C=C\C(=O)CCl

1: C2-C3-C4-C5 177°; C4-C5-C6-O7 3°; C5-C6-C8-Cl9 52°, 0.00
2: C2-C3-C4-C5 -165°; C4-C5-C6-O7 -11°; C5-C6-C8-Cl9 -54°, 0.16
3: C2-C3-C4-C5 -167°; C4-C5-C6-O7 -8°; C5-C6-C8-Cl9 52°, 0.38

## C#CC/C=C/C(=O)CN

1: C2-C3-C4-C5 1°; C4-C5-C6-O7 1°; C5-C6-C8-N9 179°; C6-C8-N9-H17 -60°, 0.00
2: C2-C3-C4-C5 0°; C4-C5-C6-O7 180°; C5-C6-C8-N9 -180°; C6-C8-N9-H17 -56°, 2.53
3: C2-C3-C4-C5 124°; C4-C5-C6-O7 -3°; C5-C6-C8-N9 180°; C6-C8-N9-H17 55°, 5.18
4: C2-C3-C4-C5 -1°; C4-C5-C6-O7 177°; C5-C6-C8-N9 -169°; C6-C8-N9-H17 -144°, 6.08
5: C2-C3-C4-C5 124°; C4-C5-C6-O7 177°; C5-C6-C8-N9 -170°; C6-C8-N9-H17 -146°, 8.06

## C#CC/C=C\C(=O)CN

1: C2-C3-C4-C5 178°; C4-C5-C6-O7 1°; C5-C6-C8-N9 -180°; C6-C8-N9-H17 58°, 0.00
2: C2-C3-C4-C5 160°; C4-C5-C6-O7 11°; C5-C6-C8-N9 -180°; C6-C8-N9-H17 58°, 0.24
3: C2-C3-C4-C5 146°; C4-C5-C6-O7 14°; C5-C6-C8-N9 179°; C6-C8-N9-H17 -62°, 0.58
4: C2-C3-C4-C5 -180°; C4-C5-C6-O7 0°; C5-C6-C8-N9 170°; C6-C8-N9-H17 141°, 2.59